Heats of reaction (computed, isolated molecules, 298.15 K, ±4 kJ/mol)

reaction	heat of reaction (kJ/mol)	ΔG (kJ/mol)	log10 K
OB(O)c1ccc(-c2ccc(C(F)(F)F)cc2)s1 + methane, C ⇌ Cc1ccc(-c2ccc(B(O)O)s2)cc1 + fluoroform, FC(F)F	21.6	10.2	-1.8
O=C(O)N1CCOC(c2ccccc2)C1 + methanol, CO ⇌ COC(=O)N1CCOC(c2ccccc2)C1 + water, O	-17.0	-12.0	2.1
COCN=[N+]=[N-] + chlorine, ClCl ⇌ [N-]=[N+]=NCOCCl + hydrogen chloride, Cl	-130.7	-127.6	22.4